## Tautomers, computed (gas phase, 298.15 K, ±0.5 kcal/mol)

tautomer A	tautomer B	ΔH (A to B) (kcal/mol)	ΔG (A to B) (kcal/mol)
COC(O)(CC(=N)O)OC(F)(F)F	COC(O)(CC(N)=O)OC(F)(F)F	-14.6	-14.9
COC(O)(C=C(N)O)OC(F)(F)F	COC(O)(CC(N)=O)OC(F)(F)F	-22.8	-22.6
COC(O)(C=CO)C(F)F	COC(O)(CC=O)C(F)F	-6.0	-6.2
COC(O)(C=CO)P(C)C	COC(O)(CC=O)P(C)C	-7.5	-6.8
COC(O)(CC=C(O)O)c1ccc(F)cc1	COC(O)(CCC(=O)O)c1ccc(F)cc1	-20.4	-20.6
C=C(O)CCC(O)(OC)P(C)C	COC(O)(CCC(C)=O)P(C)C	-15.5	-14.3
COC(O)(CC=C(C)O)P(C)C	COC(O)(CCC(C)=O)P(C)C	-11.0	-10.5
COC(O)(CC=C(C)O)c1ccncc1	COC(O)(CCC(C)=O)c1ccncc1	-11.1	-11.0
C=C(O)CCC(O)(OC)c1ccncc1	COC(O)(CCC(C)=O)c1ccncc1	-14.1	-14.7
COC(O)(CC=C(C)O)CCO	COC(O)(CCO)CCC(C)=O	-9.5	-10.3
C=C(O)CCC(O)(CCO)OC	COC(O)(CCO)CCC(C)=O	-10.8	-12.4
C=C(O)C(O)(CN(C)C)OC	COC(O)(CN(C)C)C(C)=O	-8.9	-9.8